# Interaction energies, calculated (isolated molecules, molecules kept rigid in the shapes that they have in contact, zero with the same shapes far apart, from a machine-learned potential, ±0.1 kcal/mol)

## C[S@@](=O)CC=O and dimethyl sulfide, CSC, S···S

distance (Å): interaction energy (kcal/mol)
- 3.84: -3.9
- 4.04: -6.0
- 4.24: -6.5
- 4.44: -6.2
- 4.64: -5.5
- 4.94: -4.4
- 5.24: -3.4
- 5.74: -2.2
- 6.24: -1.4
- 7.24: -0.6
- 8.24: -0.3
- 10.24: -0.1

## C#CC(C)=S and ethane, CC, S···C

- 3.59: -1.4
- 3.79: -2.2
- 3.99: -2.4
- 4.19: -2.3
- 4.39: -2.0
- 4.69: -1.6
- 4.99: -1.2
- 5.49: -0.7
- 5.99: -0.4
- 6.99: -0.2
- 7.99: -0.1
- 9.99: 0.0

## FC(F)/C=C/Cl and fluoroform, FC(F)F, F···C

- 2.60: -0.8
- 2.80: -2.8
- 3.00: -3.2
- 3.20: -3.0
- 3.40: -2.6
- 3.70: -1.9
- 4.00: -1.4
- 4.50: -0.9
- 5.00: -0.5
- 6.00: -0.2
- 7.00: -0.1
- 9.00: 0.0

## CC(C)C=C=O and methylamine, CN, C···N

- 2.91: -2.2
- 3.11: -3.8
- 3.31: -4.1
- 3.51: -3.9
- 3.71: -3.5
- 4.01: -2.8
- 4.31: -2.1
- 4.81: -1.3
- 5.31: -0.8
- 6.31: -0.4
- 7.31: -0.2
- 9.31: -0.1

## N#CCCC#N and fluoromethane, CF, C···F

- 2.58: -3.1
- 2.78: -4.8
- 2.98: -5.1
- 3.18: -4.9
- 3.38: -4.4
- 3.68: -3.6
- 3.98: -2.8
- 4.48: -1.9
- 4.98: -1.3
- 5.98: -0.6
- 6.98: -0.3
- 8.98: -0.1

## C=CC(=C)[SiH3] and hydrogen bromide, Br, Si···Br

- 4.11: -2.1
- 4.31: -3.0
- 4.51: -3.2
- 4.71: -3.1
- 4.91: -2.8
- 5.21: -2.2
- 5.51: -1.7
- 6.01: -1.0
- 6.51: -0.6
- 7.51: -0.2
- 8.51: -0.1
- 10.51: 0.0